Calculated effects of one substituent (gas phase, 298.15 K, ±0.03 eV)

Bond dissociation enthalpy:

{"substituent": "propynyl", "molecule": "CC#CPCc1ccc(OC)cc1", "product": "CC#C[P]Cc1ccc(OC)cc1 + [H]", "bond_dissociation_enthalpy_ev": 3.308}
{"substituent": "2-thienyl", "molecule": "COc1ccc(CPc2cccs2)cc1", "product": "COc1ccc(C[P]c2cccs2)cc1 + [H]", "bond_dissociation_enthalpy_ev": 3.363}
{"substituent": "trifluoromethoxy", "molecule": "COc1ccc(CPOC(F)(F)F)cc1", "product": "COc1ccc(C[P]OC(F)(F)F)cc1 + [H]", "bond_dissociation_enthalpy_ev": 3.411}
{"substituent": "formyl", "molecule": "COc1ccc(CPC=O)cc1", "product": "COc1ccc(C[P]C=O)cc1 + [H]", "bond_dissociation_enthalpy_ev": 3.466}
{"substituent": "acetyl", "molecule": "COc1ccc(CPC(C)=O)cc1", "product": "COc1ccc(C[P]C(C)=O)cc1 + [H]", "bond_dissociation_enthalpy_ev": 3.501}
{"substituent": "trimethylsilyl", "molecule": "COc1ccc(CP[Si](C)(C)C)cc1", "product": "COc1ccc(C[P][Si](C)(C)C)cc1 + [H]", "bond_dissociation_enthalpy_ev": 3.528}
{"substituent": "H", "molecule": "COc1ccc(CP)cc1", "product": "COc1ccc(C[PH])cc1 + [H]", "bond_dissociation_enthalpy_ev": 3.530}

Deprotonation enthalpy:

{"substituent": "nitro", "molecule": "CC(C)(C)c1cccc2cc([N+](=O)[O-])[nH]c12", "product": "CC(C)(C)c1cccc2cc([N+](=O)[O-])[n-]c12", "deprotonation_enthalpy_ev": 14.309}
{"substituent": "methylsulfonyl", "molecule": "CC(C)(C)c1cccc2cc(S(C)(=O)=O)[nH]c12", "product": "CC(C)(C)c1cccc2cc(S(C)(=O)=O)[n-]c12", "deprotonation_enthalpy_ev": 14.348}
{"substituent": "cyano", "molecule": "CC(C)(C)c1cccc2cc(C#N)[nH]c12", "product": "CC(C)(C)c1cccc2cc(C#N)[n-]c12", "deprotonation_enthalpy_ev": 14.349}
{"substituent": "carboxy", "molecule": "CC(C)(C)c1cccc2cc(C(=O)O)[nH]c12", "product": "CC(C)(C)c1cccc2cc(C(=O)O)[n-]c12", "deprotonation_enthalpy_ev": 14.390}
{"substituent": "trifluoromethyl", "molecule": "CC(C)(C)c1cccc2cc(C(F)(F)F)[nH]c12", "product": "CC(C)(C)c1cccc2cc(C(F)(F)F)[n-]c12", "deprotonation_enthalpy_ev": 14.484}
{"substituent": "fluoro", "molecule": "CC(C)(C)c1cccc2cc(F)[nH]c12", "product": "CC(C)(C)c1cccc2cc(F)[n-]c12", "deprotonation_enthalpy_ev": 14.560}
{"substituent": "acetoxy", "molecule": "CC(=O)Oc1cc2cccc(C(C)(C)C)c2[nH]1", "product": "CC(=O)Oc1cc2cccc(C(C)(C)C)c2[n-]1", "deprotonation_enthalpy_ev": 14.562}
{"substituent": "bromo", "molecule": "CC(C)(C)c1cccc2cc(Br)[nH]c12", "product": "CC(C)(C)c1cccc2cc(Br)[n-]c12", "deprotonation_enthalpy_ev": 14.566}
{"substituent": "chloro", "molecule": "CC(C)(C)c1cccc2cc(Cl)[nH]c12", "product": "CC(C)(C)c1cccc2cc(Cl)[n-]c12", "deprotonation_enthalpy_ev": 14.590}
{"substituent": "formyl", "molecule": "CC(C)(C)c1cccc2cc(C=O)[nH]c12", "product": "CC(C)(C)c1cccc2cc(C=O)[n-]c12", "deprotonation_enthalpy_ev": 14.647}
{"substituent": "acetamido", "molecule": "CC(=O)Nc1cc2cccc(C(C)(C)C)c2[nH]1", "product": "CC(=O)Nc1cc2cccc(C(C)(C)C)c2[n-]1", "deprotonation_enthalpy_ev": 14.699}
{"substituent": "hydroxy", "molecule": "CC(C)(C)c1cccc2cc(O)[nH]c12", "product": "CC(C)(C)c1cccc2cc(O)[n-]c12", "deprotonation_enthalpy_ev": 14.702}
{"substituent": "acetyl", "molecule": "CC(=O)c1cc2cccc(C(C)(C)C)c2[nH]1", "product": "CC(=O)c1cc2cccc(C(C)(C)C)c2[n-]1", "deprotonation_enthalpy_ev": 14.712}
{"substituent": "hydroxymethyl", "molecule": "CC(C)(C)c1cccc2cc(CO)[nH]c12", "product": "CC(C)(C)c1cccc2cc(CO)[n-]c12", "deprotonation_enthalpy_ev": 14.735}
{"substituent": "mercapto", "molecule": "CC(C)(C)c1cccc2cc(S)[nH]c12", "product": "CC(C)(C)c1cccc2cc(S)[n-]c12", "deprotonation_enthalpy_ev": 14.750}
{"substituent": "ethynyl", "molecule": "C#Cc1cc2cccc(C(C)(C)C)c2[nH]1", "product": "C#Cc1cc2cccc(C(C)(C)C)c2[n-]1", "deprotonation_enthalpy_ev": 14.773}
{"substituent": "methylthio", "molecule": "CSc1cc2cccc(C(C)(C)C)c2[nH]1", "product": "CSc1cc2cccc(C(C)(C)C)c2[n-]1", "deprotonation_enthalpy_ev": 14.774}
{"substituent": "methoxycarbonyl", "molecule": "COC(=O)c1cc2cccc(C(C)(C)C)c2[nH]1", "product": "COC(=O)c1cc2cccc(C(C)(C)C)c2[n-]1", "deprotonation_enthalpy_ev": 14.806}
{"substituent": "methoxy", "molecule": "COc1cc2cccc(C(C)(C)C)c2[nH]1", "product": "COc1cc2cccc(C(C)(C)C)c2[n-]1", "deprotonation_enthalpy_ev": 14.826}
{"substituent": "dimethylamino", "molecule": "CN(C)c1cc2cccc(C(C)(C)C)c2[nH]1", "product": "CN(C)c1cc2cccc(C(C)(C)C)c2[n-]1", "deprotonation_enthalpy_ev": 14.881}
{"substituent": "vinyl", "molecule": "C=Cc1cc2cccc(C(C)(C)C)c2[nH]1", "product": "C=Cc1cc2cccc(C(C)(C)C)c2[n-]1", "deprotonation_enthalpy_ev": 14.886}
{"substituent": "amino", "molecule": "CC(C)(C)c1cccc2cc(N)[nH]c12", "product": "CC(C)(C)c1cccc2cc(N)[n-]c12", "deprotonation_enthalpy_ev": 14.902}
{"substituent": "cyclopropyl", "molecule": "CC(C)(C)c1cccc2cc(C3CC3)[nH]c12", "product": "CC(C)(C)c1cccc2cc(C3CC3)[n-]c12", "deprotonation_enthalpy_ev": 14.915}
{"substituent": "aminomethyl", "molecule": "CC(C)(C)c1cccc2cc(CN)[nH]c12", "product": "CC(C)(C)c1cccc2cc(CN)[n-]c12", "deprotonation_enthalpy_ev": 14.929}
{"substituent": "tert-butyl", "molecule": "CC(C)(C)c1cc2cccc(C(C)(C)C)c2[nH]1", "product": "CC(C)(C)c1cc2cccc(C(C)(C)C)c2[n-]1", "deprotonation_enthalpy_ev": 14.933}
{"substituent": "isopropyl", "molecule": "CC(C)c1cc2cccc(C(C)(C)C)c2[nH]1", "product": "CC(C)c1cc2cccc(C(C)(C)C)c2[n-]1", "deprotonation_enthalpy_ev": 14.962}
{"substituent": "ethyl", "molecule": "CCc1cc2cccc(C(C)(C)C)c2[nH]1", "product": "CCc1cc2cccc(C(C)(C)C)c2[n-]1", "deprotonation_enthalpy_ev": 14.993}
{"substituent": "H", "molecule": "CC(C)(C)c1cccc2cc[nH]c12", "product": "CC(C)(C)c1cccc2cc[n-]c12", "deprotonation_enthalpy_ev": 15.017}
{"substituent": "methyl", "molecule": "Cc1cc2cccc(C(C)(C)C)c2[nH]1", "product": "Cc1cc2cccc(C(C)(C)C)c2[n-]1", "deprotonation_enthalpy_ev": 15.029}

Proton affinity:

{"substituent": "cyano", "molecule": "N#CC1CCN(Br)C1", "product": "N#CC1CC[NH+](Br)C1", "proton_affinity_ev": 8.927}
{"substituent": "trifluoromethyl", "molecule": "FC(F)(F)C1CCN(Br)C1", "product": "FC(F)(F)C1CC[NH+](Br)C1", "proton_affinity_ev": 9.013}
{"substituent": "nitro", "molecule": "O=[N+]([O-])C1CCN(Br)C1", "product": "O=[N+]([O-])C1CC[NH+](Br)C1", "proton_affinity_ev": 9.099}
{"substituent": "fluoro", "molecule": "FC1CCN(Br)C1", "product": "FC1CC[NH+](Br)C1", "proton_affinity_ev": 9.202}
{"substituent": "chloro", "molecule": "ClC1CCN(Br)C1", "product": "ClC1CC[NH+](Br)C1", "proton_affinity_ev": 9.226}
{"substituent": "bromo", "molecule": "BrC1CCN(Br)C1", "product": "BrC1CC[NH+](Br)C1", "proton_affinity_ev": 9.241}
{"substituent": "H", "molecule": "BrN1CCCC1", "product": "Br[NH+]1CCCC1", "proton_affinity_ev": 9.330}
{"substituent": "ethynyl", "molecule": "C#CC1CCN(Br)C1", "product": "C#CC1CC[NH+](Br)C1", "proton_affinity_ev": 9.336}
{"substituent": "mercapto", "molecule": "SC1CCN(Br)C1", "product": "SC1CC[NH+](Br)C1", "proton_affinity_ev": 9.357}
{"substituent": "dimethylamino", "molecule": "CN(C)C1CCN(Br)C1", "product": "CN(C)C1CC[NH+](Br)C1", "proton_affinity_ev": 9.370}
{"substituent": "vinyl", "molecule": "C=CC1CCN(Br)C1", "product": "C=CC1CC[NH+](Br)C1", "proton_affinity_ev": 9.378}
{"substituent": "methyl", "molecule": "CC1CCN(Br)C1", "product": "CC1CC[NH+](Br)C1", "proton_affinity_ev": 9.385}
{"substituent": "phenyl", "molecule": "BrN1CCC(c2ccccc2)C1", "product": "Br[NH+]1CCC(c2ccccc2)C1", "proton_affinity_ev": 9.392}
{"substituent": "ethyl", "molecule": "CCC1CCN(Br)C1", "product": "CCC1CC[NH+](Br)C1", "proton_affinity_ev": 9.403}
{"substituent": "methylsulfonyl", "molecule": "CS(=O)(=O)C1CCN(Br)C1", "product": "CS(=O)(=O)C1CC[NH+](Br)C1", "proton_affinity_ev": 9.405}
{"substituent": "hydroxy", "molecule": "OC1CCN(Br)C1", "product": "OC1CC[NH+](Br)C1", "proton_affinity_ev": 9.415}
{"substituent": "cyclopropyl", "molecule": "BrN1CCC(C2CC2)C1", "product": "Br[NH+]1CCC(C2CC2)C1", "proton_affinity_ev": 9.416}
{"substituent": "isopropyl", "molecule": "CC(C)C1CCN(Br)C1", "product": "CC(C)C1CC[NH+](Br)C1", "proton_affinity_ev": 9.429}
{"substituent": "formyl", "molecule": "O=CC1CCN(Br)C1", "product": "O=CC1CC[NH+](Br)C1", "proton_affinity_ev": 9.441}
{"substituent": "tert-butyl", "molecule": "CC(C)(C)C1CCN(Br)C1", "product": "CC(C)(C)C1CC[NH+](Br)C1", "proton_affinity_ev": 9.461}
{"substituent": "methylthio", "molecule": "CSC1CCN(Br)C1", "product": "CSC1CC[NH+](Br)C1", "proton_affinity_ev": 9.477}
{"substituent": "carboxy", "molecule": "O=C(O)C1CCN(Br)C1", "product": "O=C(O)C1CC[NH+](Br)C1", "proton_affinity_ev": 9.491}
{"substituent": "methoxy", "molecule": "COC1CCN(Br)C1", "product": "COC1CC[NH+](Br)C1", "proton_affinity_ev": 9.508}
{"substituent": "amino", "molecule": "NC1CCN(Br)C1", "product": "NC1CC[NH+](Br)C1", "proton_affinity_ev": 9.610}
{"substituent": "acetyl", "molecule": "CC(=O)C1CCN(Br)C1", "product": "CC(=O)C1CC[NH+](Br)C1", "proton_affinity_ev": 9.616}
{"substituent": "methoxycarbonyl", "molecule": "COC(=O)C1CCN(Br)C1", "product": "COC(=O)C1CC[NH+](Br)C1", "proton_affinity_ev": 9.622}
{"substituent": "acetoxy", "molecule": "CC(=O)OC1CCN(Br)C1", "product": "CC(=O)OC1CC[NH+](Br)C1", "proton_affinity_ev": 9.640}
{"substituent": "carbamoyl", "molecule": "NC(=O)C1CCN(Br)C1", "product": "NC(=O)C1CC[NH+](Br)C1", "proton_affinity_ev": 9.728}
{"substituent": "hydroxymethyl", "molecule": "OCC1CCN(Br)C1", "product": "OCC1CC[NH+](Br)C1", "proton_affinity_ev": 9.730}
{"substituent": "benzyl", "molecule": "BrN1CCC(Cc2ccccc2)C1", "product": "Br[NH+]1CCC(Cc2ccccc2)C1", "proton_affinity_ev": 9.738}
{"substituent": "aminomethyl", "molecule": "NCC1CCN(Br)C1", "product": "NCC1CC[NH+](Br)C1", "proton_affinity_ev": 9.941}
{"substituent": "acetamido", "molecule": "CC(=O)NC1CCN(Br)C1", "product": "CC(=O)NC1CC[NH+](Br)C1", "proton_affinity_ev": 9.952}